**Enthalpies of isomers, calculated (isolated molecules, 298.15 K)**

C13H18N4SSi (±1.2 kJ/mol):

isomer	enthalpy above the lowest of these (kJ/mol)
C[Si](C)(C)c1cc(/C=C/c2nsc(CN)n2)ccn1	0.0
C[Si](C)(C)c1cc(/C=C\c2nsc(CN)n2)ccn1	13.9

C8H16BNO3 (±1 kJ/mol):

isomer	enthalpy above the lowest of these (kJ/mol)
CN[C@H]1[C@H](B(O)O)CC[C@H]1C(C)=O	0.0
CN[C@H]1[C@H](B(O)O)CC[C@@H]1C(C)=O	1.1
CN[C@@H]1[C@H](B(O)O)CC[C@@H]1C(C)=O	5.0
CN[C@H]1[C@@H](B(O)O)CC[C@@H]1C(C)=O	5.1

C10H18O (±2 kJ/mol):

isomer	enthalpy above the lowest of these (kJ/mol)
CCCC(=O)/C=C/CC(C)C	0.0
CC(C)[C@H]1CO[C@@H](C2CC2)C1	69.4

C8H15NOS3 (±1 kJ/mol):

isomer	enthalpy above the lowest of these (kJ/mol)
CS[C@H]1CS[C@]2(NO)SCCC[C@H]12	0.0
CS[C@H]1CS[C@@]2(NO)SCCC[C@H]12	9.9
CS[C@H]1CS[C@@]2(NO)SCCC[C@@H]12	21.4
CS[C@H]1CS[C@]2(NO)SCCC[C@@H]12	27.3

C8H15FN2O2S (±3 kJ/mol):

isomer	enthalpy above the lowest of these (kJ/mol)
NS(=O)(=O)[C@H]1C[C@@]2(F)CCCC[C@H]2N1	0.0
CC(C)[C@]1([N+](=O)[O-])CSCN[C@H](F)C1	281.0

C7H14N4O2 (±2 kJ/mol):

isomer	enthalpy above the lowest of these (kJ/mol)
CCN[C@](N)(OCC)c1ncon1	0.0
COC[C@](NN)(OC)c1c[nH]cn1	45.7